# Geometry (calculated, isolated molecules, Å, at the energy minimum)

15
C4H7NO2S
C 0.771 0.972 1.905
H -1.149 -0.523 0.726
O 1.403 -1.560 1.469
C -0.656 0.655 -1.158
N -0.420 -1.416 -1.091
O -0.623 -0.675 -3.324
H -1.625 1.141 -1.118
H 1.643 1.163 2.523
H 0.137 1.387 -1.295
C -0.575 -0.533 -2.136
H 0.482 1.879 1.375
H -0.046 0.594 2.518
C -0.402 -0.400 -0.058
S 1.234 -0.294 0.718
H -0.175 -2.392 -1.054
SMILES: C[S@@](=O)[C@H]1CC(=O)N1

21
C9H12
C -0.238 -0.021 0.771
C 0.341 -1.430 -1.028
H 0.655 0.293 1.323
H 1.095 -2.696 0.529
C 0.318 1.038 -1.579
H -1.045 1.996 0.782
H -0.435 -3.255 -0.125
H 0.669 -1.761 -2.004
C -0.611 -1.466 1.144
H 2.836 3.414 -0.185
H -0.384 -1.706 2.182
C -1.347 0.983 1.047
C 1.305 1.981 -1.045
H -2.243 0.730 0.477
C 0.140 -0.156 -0.687
H -0.633 1.565 -1.692
C 0.131 -2.360 0.137
H 0.626 0.715 -2.573
H -1.610 0.980 2.105
C 2.117 2.742 -0.582
H -1.687 -1.588 1.002
SMILES: C#CCC1=CCC[C@@H]1C

14
C3H6BrClN2O
H -1.475 -0.375 -0.784
N -0.716 0.281 -0.816
O 1.260 0.905 0.112
H 1.290 -1.873 2.470
H -1.657 1.617 -2.084
Br -1.227 -0.123 2.456
C -0.668 1.235 -1.863
H 1.927 -0.456 1.830
H -0.445 -1.775 0.769
N 1.342 -1.264 1.670
C 0.112 -0.918 1.130
C 0.291 0.179 0.093
H 0.013 2.029 -1.583
Cl -0.046 0.538 -3.402
SMILES: N[C@@H](Br)C(=O)NCCl

34
C13H20O
C -3.872 1.236 -0.176
C -2.280 -0.590 -0.111
H 4.483 1.538 -2.388
C 3.498 2.011 -2.315
H 3.015 1.981 -3.287
H 3.373 2.330 0.245
H -0.820 -2.074 -0.596
H -5.935 0.709 0.104
C -4.648 -1.008 0.188
O 2.670 1.324 -1.409
C -0.860 -1.082 -0.139
H -1.752 1.462 -0.433
H -5.456 -1.706 0.356
H 3.142 -1.391 0.511
H 4.210 0.815 -0.137
H 1.522 -1.698 2.328
H -3.135 -2.529 0.220
H -0.298 -0.156 1.714
C 1.168 -1.693 1.293
H -0.262 -0.418 -0.765
H 1.875 -0.994 -0.624
C 2.159 -0.921 0.426
H -0.896 -1.786 1.888
H 3.635 3.054 -2.013
H 2.643 0.641 1.831
C -4.918 0.348 0.046
C 2.284 0.549 0.802
C -2.564 0.768 -0.254
C -0.260 -1.151 1.266
H -4.073 2.292 -0.292
C -3.339 -1.471 0.111
H 1.311 1.042 0.758
H 1.154 -2.736 0.966
C 3.226 1.302 -0.110
SMILES: COCCCCCCc1ccccc1